# Conformers (computed, isolated molecules, atoms numbered as in the SMILES, hydrogens last, ±0.4 kJ/mol)

## COc1ccc(C[C@H](CO)C(N)=O)cc1

| conformer | shape | relative energy (kJ/mol) |
| --- | --- | --- |
| 1 | C1-O2-C3-C4 0°; C5-C6-C7-C8 -109°; C6-C7-C8-C9 -176°; C7-C8-C9-O10 -57°; C8-C9-O10-H26 -56°; hydrogen bond O10-H···O13 1.98 Å | 0.0 |
| 2 | C1-O2-C3-C4 0°; C5-C6-C7-C8 73°; C6-C7-C8-C9 -177°; C7-C8-C9-O10 -57°; C8-C9-O10-H26 -56°; hydrogen bond O10-H···O13 1.98 Å | 0.7 |
| 3 | C1-O2-C3-C4 1°; C5-C6-C7-C8 -89°; C6-C7-C8-C9 -61°; C7-C8-C9-O10 -54°; C8-C9-O10-H26 -55°; hydrogen bond O10-H···O13 2.00 Å | 3.4 |
| 4 | C1-O2-C3-C4 -1°; C5-C6-C7-C8 -102°; C6-C7-C8-C9 61°; C7-C8-C9-O10 -75°; C8-C9-O10-H26 60°; hydrogen bond N12-H···O10 1.98 Å | 5.2 |
| 5 | C1-O2-C3-C4 -1°; C5-C6-C7-C8 106°; C6-C7-C8-C9 -60°; C7-C8-C9-O10 -177°; C8-C9-O10-H26 69°; hydrogen bond O10-H···O13 2.16 Å | 9.3 |

## COc1ccc(C[C@H](CO)C2CC2)cc1

| conformer | shape | relative energy (kJ/mol) |
| --- | --- | --- |
| 1 | C1-O2-C3-C4 1°; C5-C6-C7-C8 102°; C6-C7-C8-C9 -59°; C7-C8-C9-O10 -59°; C8-C9-O10-H26 -177° | 0.0 |
| 2 | C1-O2-C3-C4 179°; C5-C6-C7-C8 99°; C6-C7-C8-C9 -60°; C7-C8-C9-O10 -59°; C8-C9-O10-H26 -178° | 0.2 |
| 3 | C1-O2-C3-C4 0°; C5-C6-C7-C8 77°; C6-C7-C8-C9 -172°; C7-C8-C9-O10 62°; C8-C9-O10-H26 180° | 1.7 |
| 4 | C1-O2-C3-C4 180°; C5-C6-C7-C8 -99°; C6-C7-C8-C9 60°; C7-C8-C9-O10 -78°; C8-C9-O10-H26 63° | 3.1 |
| 5 | C1-O2-C3-C4 0°; C5-C6-C7-C8 79°; C6-C7-C8-C9 -172°; C7-C8-C9-O10 -61°; C8-C9-O10-H26 -177° | 3.7 |

## COc1ccc(C[C@H](CO)[S@@](C)=O)cc1

| conformer | shape | relative energy (kJ/mol) |
| --- | --- | --- |
| 1 | C1-O2-C3-C4 -1°; C5-C6-C7-C8 91°; C6-C7-C8-C9 -59°; C7-C8-C9-O10 -50°; C8-C9-O10-H26 -54°; hydrogen bond O10-H···O13 1.96 Å | 0.0 |
| 2 | C1-O2-C3-C4 -179°; C5-C6-C7-C8 109°; C6-C7-C8-C9 -72°; C7-C8-C9-O10 165°; C8-C9-O10-H26 56°; hydrogen bond O10-H···O13 1.93 Å | 4.0 |
| 3 | C1-O2-C3-C4 180°; C5-C6-C7-C8 -131°; C6-C7-C8-C9 175°; C7-C8-C9-O10 162°; C8-C9-O10-H26 59°; hydrogen bond O10-H···O13 1.91 Å | 4.9 |
| 4 | C1-O2-C3-C4 1°; C5-C6-C7-C8 -128°; C6-C7-C8-C9 176°; C7-C8-C9-O10 162°; C8-C9-O10-H26 58°; hydrogen bond O10-H···O13 1.91 Å | 4.9 |
| 5 | C1-O2-C3-C4 1°; C5-C6-C7-C8 -82°; C6-C7-C8-C9 70°; C7-C8-C9-O10 175°; C8-C9-O10-H26 21°; hydrogen bond O10-H···O13 1.90 Å | 8.0 |

## COc1ccc(C[C@H](N)CO)cc1

| conformer | shape | relative energy (kJ/mol) |
| --- | --- | --- |
| 1 | C1-O2-C3-C4 -179°; C5-C6-C7-C8 -72°; C6-C7-C8-N9 -61°; C7-C8-N9-H22 67°; C7-C8-C10-O11 -179°; hydrogen bond O11-H···N9 2.21 Å | 0.0 |
| 2 | C1-O2-C3-C4 0°; C5-C6-C7-C8 -95°; C6-C7-C8-N9 180°; C7-C8-N9-H22 46°; C7-C8-C10-O11 61°; hydrogen bond O11-H···N9 2.25 Å | 0.7 |
| 3 | C1-O2-C3-C4 179°; C5-C6-C7-C8 -90°; C6-C7-C8-N9 57°; C7-C8-N9-H22 70°; C7-C8-C10-O11 -176°; hydrogen bond O11-H···N9 2.20 Å | 2.6 |
| 4 | C1-O2-C3-C4 -1°; C5-C6-C7-C8 73°; C6-C7-C8-N9 -176°; C7-C8-N9-H22 70°; C7-C8-C10-O11 -180°; hydrogen bond O11-H···N9 2.20 Å | 3.5 |
| 5 | C1-O2-C3-C4 -179°; C5-C6-C7-C8 -74°; C6-C7-C8-N9 -64°; C7-C8-N9-H22 161°; C7-C8-C10-O11 174° | 5.1 |

## COc1ccc(C[C@H](S)CO)cc1

| conformer | shape | relative energy (kJ/mol) |
| --- | --- | --- |
| 1 | C1-O2-C3-C4 179°; C5-C6-C7-C8 82°; C6-C7-C8-S9 -176°; C7-C8-S9-H22 176°; C7-C8-C10-O11 58° | 0.0 |
| 2 | C1-O2-C3-C4 179°; C5-C6-C7-C8 73°; C6-C7-C8-S9 -172°; C7-C8-S9-H22 -57°; C7-C8-C10-O11 -177° | 1.1 |
| 3 | C1-O2-C3-C4 180°; C5-C6-C7-C8 -96°; C6-C7-C8-S9 -173°; C7-C8-S9-H22 -41°; C7-C8-C10-O11 62° | 1.9 |
| 4 | C1-O2-C3-C4 -179°; C5-C6-C7-C8 105°; C6-C7-C8-S9 -63°; C7-C8-S9-H22 -61°; C7-C8-C10-O11 -176° | 4.1 |
| 5 | C1-O2-C3-C4 0°; C5-C6-C7-C8 -106°; C6-C7-C8-S9 -177°; C7-C8-S9-H22 156°; C7-C8-C10-O11 178° | 5.3 |

## CP(C)[C@H](CO)CB(O)O

| conformer | shape | relative energy (kJ/mol) |
| --- | --- | --- |
| 1 | C1-P2-C4-C5 -166°; P2-C4-C5-O6 -172°; C4-C5-O6-H20 -56°; P2-C4-C7-B8 -171°; C4-C7-B8-O9 40° | 0.0 |
| 2 | C1-P2-C4-C5 87°; P2-C4-C5-O6 179°; C4-C5-O6-H20 -179°; P2-C4-C7-B8 -161°; C4-C7-B8-O9 51° | 8.6 |
| 3 | C1-P2-C4-C5 -167°; P2-C4-C5-O6 177°; C4-C5-O6-H20 163°; P2-C4-C7-B8 55°; C4-C7-B8-O9 -129° | 13.3 |
| 4 | C1-P2-C4-C5 -48°; P2-C4-C5-O6 177°; C4-C5-O6-H20 173°; P2-C4-C7-B8 -163°; C4-C7-B8-O9 -136° | 22.5 |
| 5 | C1-P2-C4-C5 -166°; P2-C4-C5-O6 -59°; C4-C5-O6-H20 -153°; P2-C4-C7-B8 70°; C4-C7-B8-O9 -78° | 29.4 |